## Geometry, calculated (gas phase, Å, at the energy minimum)

### Clc1ccccc1Cc1ccccc1, C13H11Cl

Rotational constants (GHz): 1.203, 0.350, 0.300

25
Clc1ccccc1Cc1ccccc1
Cl -2.8617 0.8723 2.5333
C -0.1336 1.4308 -0.3227
C 2.2300 -2.6851 -1.3455
H 2.9880 -3.1873 -1.9293
H 3.5735 -2.1550 0.2426
C -0.9157 0.8021 0.6455
H -1.7547 -1.1452 0.8218
H -1.0732 -1.9268 -1.4142
H -1.3268 4.5989 -0.1250
C 0.2644 -1.3907 0.1725
C 2.5582 -2.1046 -0.1251
C -0.7833 -0.6692 0.9718
C -2.0050 2.9464 1.0564
H -0.5661 -0.7677 2.0376
H -2.7412 3.5139 1.6060
H 0.5962 0.8456 -0.8648
H 0.3456 3.2432 -1.3594
C -0.0542 -1.9766 -1.0517
H 0.6551 -3.0733 -2.7525
C -1.2103 3.5461 0.0871
C -1.8491 1.5933 1.3205
C -0.2749 2.7859 -0.6021
H 1.8388 -1.0135 1.5776
C 1.5803 -1.4628 0.6271
C 0.9198 -2.6205 -1.8073

### O=C(CF)C(=O)c1ccc(Cl)cc1, C9H6ClFO2

Rotational constants (GHz): 2.282, 0.280, 0.253

19
O=C(CF)C(=O)c1ccc(Cl)cc1
H -0.2628 -2.7463 -2.4937
C 0.2911 -0.0737 1.2970
H 0.8672 -0.9834 1.3451
C -0.1771 0.4031 0.0701
F 1.6333 -3.4266 -2.5075
C 0.0234 0.6284 2.4650
Cl -1.0253 2.6892 3.8461
C -0.9155 1.5907 0.0258
H -1.2771 1.9434 -0.9291
H 0.8925 -1.7979 -3.4357
O 1.9346 -1.6526 -0.5615
C -1.1761 2.3015 1.1837
H 0.3773 0.2691 3.4193
H -1.7378 3.2229 1.1599
C -0.7026 1.8094 2.3969
C 1.0141 -1.4849 -1.3195
O -0.5498 -0.0053 -2.2340
C 0.7619 -2.3734 -2.5201
C 0.0287 -0.3135 -1.2078

### C#C[C@@H]1CCN(C(=O)OC)C(=O)C1, C9H11NO3

Rotational constants (GHz): 2.132, 0.433, 0.375

24
C#C[C@@H]1CCN(C(=O)OC)C(=O)C1
C 0.7658 -0.6034 -0.9904
C -0.1575 0.4321 1.0946
C 0.6774 1.8773 -0.8551
C -0.2247 1.7628 0.3731
O -0.9959 -2.1095 1.7324
H 1.0523 0.7135 -2.6394
H -0.6115 0.6568 -2.0625
H 0.0109 5.0679 -2.6641
H -1.8492 -3.3399 3.0703
H -0.0060 2.5312 1.1092
C -1.1136 -3.4274 2.2800
H -1.4447 -4.1268 1.5172
O 0.5330 -2.9262 0.3038
H -0.1575 -3.7551 2.6787
O -0.3012 0.3694 2.2905
C 0.4327 0.6640 -1.7449
C -0.0881 -2.0035 0.7725
H 1.7221 1.8624 -0.5298
H 0.5096 -1.4813 -1.5749
H -1.2632 1.8922 0.0579
C 0.2075 4.1613 -2.1479
H 1.8388 -0.6546 -0.7906
N 0.0273 -0.6975 0.2798
C 0.4358 3.1340 -1.5604

### C1CC[C@@H]2CSCCC[C@@H]2C1, C10H18S

Rotational constants (GHz): 1.755, 0.689, 0.585

29
C1CC[C@@H]2CSCCC[C@@H]2C1
H -1.8009 0.5637 -2.3623
C 0.7736 -1.2351 0.3403
C 0.5478 -2.2397 -0.8011
H -1.9673 1.7626 2.4054
H -1.0517 2.7643 1.2916
C 1.1166 -1.8030 -2.1433
H -0.3531 1.7864 -0.9731
H 1.5165 0.3811 -0.8277
C -1.0891 -0.0360 -1.7930
H -0.5094 -2.4757 -0.9153
H -0.0463 0.2415 2.6761
C 0.1193 1.2224 2.2232
H 2.1219 0.7388 1.5638
H 1.4043 2.1301 0.7704
H 0.0477 -1.4319 1.1314
C -1.6388 0.8711 0.4663
H 1.7554 -1.4354 0.7782
H 0.4612 1.8806 3.0232
H 1.0302 -3.1805 -0.5281
H -1.6363 -0.9115 -1.4458
H 2.1257 -1.4109 -2.0135
S 0.1268 -0.5435 -3.0286
C 0.7663 0.2483 -0.0438
C 1.1910 1.1233 1.1415
C -0.5587 0.7725 -0.6115
H -2.5561 1.2705 0.0268
H 1.1747 -2.6562 -2.8167
H -1.8797 -0.1343 0.8266
C -1.1913 1.7363 1.6390

### C1CC[C@@H]2CSCCC[C@H]2C1, C10H18S

Rotational constants (GHz): 1.634, 0.720, 0.561

29
C1CC[C@@H]2CSCCC[C@H]2C1
H -1.7273 -2.4390 -0.0535
H -1.0730 3.2704 -2.1595
C 1.6841 -2.0720 0.4155
C 0.3270 -2.7561 0.5285
H 0.3781 -3.7696 0.1278
H -2.3356 1.0361 0.3997
C -0.7562 -1.9570 -0.1873
H 0.7758 0.0835 -0.9394
H -0.5557 -1.9348 -1.2637
H 2.0076 -2.0896 -0.6295
C -1.0539 2.6145 -1.2890
H -1.0036 -0.5674 1.4114
H 2.5810 -0.1361 0.7421
C 1.6134 -0.6227 0.8833
H 1.5120 1.8910 0.9474
H -1.7686 3.0136 -0.5658
H 0.5916 3.6067 -0.3916
H 1.3960 -0.5890 1.9567
C -0.8185 -0.5214 0.3291
C 0.5390 0.1592 0.1277
H 1.0591 2.3076 -1.4749
H -0.2036 1.8545 1.2699
H 0.0584 -2.8464 1.5856
H -2.8418 -0.4310 -0.4139
S -1.7133 1.0346 -1.8763
C 0.5458 1.6490 0.4985
C 0.3466 2.5847 -0.6943
H 2.4339 -2.6194 0.9887
C -1.9985 0.2462 -0.2732

### C#Cc1cc(C(=O)OC/C=N/O)ccc1C, C12H11NO3

Rotational constants (GHz): 1.067, 0.226, 0.201

27
C#Cc1cc(C(=O)OC/C=N/O)ccc1C
H -1.3973 4.6049 1.3931
N 1.5266 -4.8226 -0.0928
C -1.9347 3.8489 0.8256
H -1.1139 -0.3616 -1.0095
H 0.6707 3.4990 1.4977
H 1.2284 -3.3473 -2.0223
C -1.0485 2.6781 0.5269
C -1.5441 1.5727 -0.1876
O 2.6796 -0.6870 0.0325
C 0.6039 0.4811 -0.0336
C 1.5198 -0.6547 -0.3013
H 2.7075 -2.4127 -1.6545
C 1.1035 1.5725 0.6730
H -5.0610 1.5582 -1.3364
C 1.9818 -3.6338 -0.0623
H 2.1330 1.5554 1.0001
C 0.2798 2.6543 0.9467
C -0.7191 0.4812 -0.4630
O 0.9142 -1.6588 -0.9604
H 1.4315 -6.3611 0.9466
O 1.8280 -5.4991 1.0901
H -2.3035 4.2987 -0.0961
C -2.9031 1.5617 -0.6352
H -2.8079 3.5357 1.3974
C -4.0515 1.5630 -1.0078
H 2.5156 -3.2449 0.7985
C 1.7609 -2.7819 -1.2651